# Conformers (computed, gas phase, atoms numbered as in the SMILES, hydrogens last, ±0.1 kcal/mol)

## CO[C@]12C[C@H](NO)[C@H](CN)[C@@H]1CCCS2

{"conformer": "1", "shape": "C1-O2-C3-C4 -59°; C4-C5-N6-O7 -53°; C5-N6-O7-H23 -61°; C5-C8-C9-N10 -58°; C8-C9-N10-H27 -55°; O2 on C3 axial; C4 on C3 equatorial; C8 on C11 equatorial; hydrogen bond O7-H···N10 1.77 Å; hydrogen bond N10-H···O2 2.06 Å", "energy_above_the_lowest_kcal_per_mol": 0.00}
{"conformer": "2", "shape": "C1-O2-C3-C4 -68°; C4-C5-N6-O7 55°; C5-N6-O7-H23 124°; C5-C8-C9-N10 -42°; C8-C9-N10-H27 -65°; O2 on C3 axial; C4 on C3 equatorial; C8 on C11 equatorial; hydrogen bond N6-H···N10 2.20 Å; hydrogen bond N10-H···O2 2.00 Å", "energy_above_the_lowest_kcal_per_mol": 0.36}
{"conformer": "3", "shape": "C1-O2-C3-C4 -68°; C4-C5-N6-O7 167°; C5-N6-O7-H23 -122°; C5-C8-C9-N10 76°; C8-C9-N10-H27 57°; O2 on C3 axial; C4 on C3 equatorial; C8 on C11 equatorial; hydrogen bond N10-H···O7 2.08 Å", "energy_above_the_lowest_kcal_per_mol": 0.88}
{"conformer": "4", "shape": "C1-O2-C3-C4 -66°; C4-C5-N6-O7 55°; C5-N6-O7-H23 125°; C5-C8-C9-N10 162°; C8-C9-N10-H27 -71°; O2 on C3 axial; C4 on C3 equatorial; C8 on C11 equatorial; hydrogen bond N6-H···O2 2.28 Å", "energy_above_the_lowest_kcal_per_mol": 0.94}
{"conformer": "5", "shape": "C1-O2-C3-C4 -66°; C4-C5-N6-O7 167°; C5-N6-O7-H23 -121°; C5-C8-C9-N10 160°; C8-C9-N10-H27 58°; O2 on C3 axial; C4 on C3 equatorial; C8 on C11 equatorial", "energy_above_the_lowest_kcal_per_mol": 2.09}

## CO[C@]12C[C@H](NO)[C@@H](CN)[C@H]1CCCS2

{"conformer": "1", "shape": "C1-O2-C3-C4 -59°; C4-C5-N6-O7 161°; C5-N6-O7-H23 83°; C5-C8-C9-N10 -72°; C8-C9-N10-H27 -57°; hydrogen bond O7-H···N10 1.87 Å", "energy_above_the_lowest_kcal_per_mol": 0.00}
{"conformer": "2", "shape": "C1-O2-C3-C4 -56°; C4-C5-N6-O7 -61°; C5-N6-O7-H23 -95°; C5-C8-C9-N10 -66°; C8-C9-N10-H27 -167°; hydrogen bond O7-H···N10 2.29 Å", "energy_above_the_lowest_kcal_per_mol": 1.49}
{"conformer": "3", "shape": "C1-O2-C3-C4 -58°; C4-C5-N6-O7 74°; C5-N6-O7-H23 -124°; C5-C8-C9-N10 -63°; C8-C9-N10-H27 -65°; hydrogen bond N6-H···N10 2.20 Å", "energy_above_the_lowest_kcal_per_mol": 2.16}
{"conformer": "4", "shape": "C1-O2-C3-C4 -60°; C4-C5-N6-O7 72°; C5-N6-O7-H23 -124°; C5-C8-C9-N10 178°; C8-C9-N10-H27 178°", "energy_above_the_lowest_kcal_per_mol": 3.58}
{"conformer": "5", "shape": "C1-O2-C3-C4 -56°; C4-C5-N6-O7 -48°; C5-N6-O7-H23 -126°; C5-C8-C9-N10 -168°; C8-C9-N10-H27 -56°", "energy_above_the_lowest_kcal_per_mol": 4.18}

## CO[C@]12C[C@H](NO)[C@@H](CN)[C@@H]1CCCS2

{"conformer": "1", "shape": "C1-O2-C3-C4 -64°; C4-C5-N6-O7 55°; C5-N6-O7-H23 123°; C5-C8-C9-N10 61°; C8-C9-N10-H27 80°; O2 on C3 axial; C4 on C3 equatorial; C8 on C11 equatorial", "energy_above_the_lowest_kcal_per_mol": 0.00}
{"conformer": "2", "shape": "C1-O2-C3-C4 -65°; C4-C5-N6-O7 52°; C5-N6-O7-H23 126°; C5-C8-C9-N10 -73°; C8-C9-N10-H27 165°; O2 on C3 axial; C4 on C3 equatorial; C8 on C11 equatorial", "energy_above_the_lowest_kcal_per_mol": 0.30}
{"conformer": "3", "shape": "C1-O2-C3-C4 -68°; C4-C5-N6-O7 180°; C5-N6-O7-H23 -128°; C5-C8-C9-N10 -72°; C8-C9-N10-H27 -69°; O2 on C3 axial; C4 on C3 equatorial; C8 on C11 equatorial", "energy_above_the_lowest_kcal_per_mol": 0.90}
{"conformer": "4", "shape": "C1-O2-C3-C4 -64°; C4-C5-N6-O7 54°; C5-N6-O7-H23 124°; C5-C8-C9-N10 -178°; C8-C9-N10-H27 55°; O2 on C3 axial; C4 on C3 equatorial; C8 on C11 equatorial", "energy_above_the_lowest_kcal_per_mol": 1.26}
{"conformer": "5", "shape": "C1-O2-C3-C4 -59°; C4-C5-N6-O7 -70°; C5-N6-O7-H23 131°; C5-C8-C9-N10 62°; C8-C9-N10-H27 -169°; O2 on C3 axial; C4 on C3 equatorial; C8 on C11 equatorial", "energy_above_the_lowest_kcal_per_mol": 2.70}